## Tautomers, calculated (gas phase, 298.15 K, machine-learned potential, ±2 kJ/mol)

{"tautomer_a": "O=CC1COC(Cl)C1", "tautomer_b": "OC=C1COC(Cl)C1", "delta_h_a_to_b_kj_per_mol": 33.2, "delta_g_a_to_b_kj_per_mol": 32.1}
{"tautomer_a": "CC(=O)C=CN(C)C", "tautomer_b": "C=C(O)C=CN(C)C", "delta_h_a_to_b_kj_per_mol": 57.7, "delta_g_a_to_b_kj_per_mol": 62.5}
{"tautomer_a": "CN(C)C1CC(O)C(=O)O1", "tautomer_b": "CN(C)C1C=C(O)C(O)O1", "delta_h_a_to_b_kj_per_mol": 88.3, "delta_g_a_to_b_kj_per_mol": 88.6}
{"tautomer_a": "CN(C)C1CC(O)C(=O)O1", "tautomer_b": "CN(C)C1CC(O)=C(O)O1", "delta_h_a_to_b_kj_per_mol": 111.8, "delta_g_a_to_b_kj_per_mol": 109.8}
{"tautomer_a": "CN(C)C1CC(O)C(=O)O1", "tautomer_b": "CN(C)C1CC(=O)C(O)O1", "delta_h_a_to_b_kj_per_mol": 57.7, "delta_g_a_to_b_kj_per_mol": 60.4}
{"tautomer_a": "CCCC(=O)Nc1cccc(NC(C)=O)c1", "tautomer_b": "CCCC(=O)Nc1cccc(N=C(C)O)c1", "delta_h_a_to_b_kj_per_mol": 46.1, "delta_g_a_to_b_kj_per_mol": 48.5}
{"tautomer_a": "CCCC(=O)Nc1cccc(NC(C)=O)c1", "tautomer_b": "C=C(O)Nc1cccc(N=C(O)CCC)c1", "delta_h_a_to_b_kj_per_mol": 149.0, "delta_g_a_to_b_kj_per_mol": 151.2}
{"tautomer_a": "CCCC(=O)Nc1cccc(NC(C)=O)c1", "tautomer_b": "CCC=C(O)Nc1cccc(NC(C)=O)c1", "delta_h_a_to_b_kj_per_mol": 101.4, "delta_g_a_to_b_kj_per_mol": 100.5}
{"tautomer_a": "CCCC(=O)Nc1cccc(NC(C)=O)c1", "tautomer_b": "CCC=C(O)Nc1cccc(N=C(C)O)c1", "delta_h_a_to_b_kj_per_mol": 146.7, "delta_g_a_to_b_kj_per_mol": 148.4}
{"tautomer_a": "N#CC(F)NC(=O)c1ccccc1", "tautomer_b": "N#CC(F)N=C(O)c1ccccc1", "delta_h_a_to_b_kj_per_mol": 51.4, "delta_g_a_to_b_kj_per_mol": 52.9}
{"tautomer_a": "Cc1ccc(CC(C(=O)O)S(C)=O)cc1", "tautomer_b": "Cc1ccc(CC(=C(O)O)S(C)=O)cc1", "delta_h_a_to_b_kj_per_mol": 60.0, "delta_g_a_to_b_kj_per_mol": 60.8}
{"tautomer_a": "CCN1CCC(NC(C)=O)C1", "tautomer_b": "C=C(O)NC1CCN(CC)C1", "delta_h_a_to_b_kj_per_mol": 100.0, "delta_g_a_to_b_kj_per_mol": 107.6}
{"tautomer_a": "CCN1CCC(NC(C)=O)C1", "tautomer_b": "CCN1CCC(N=C(C)O)C1", "delta_h_a_to_b_kj_per_mol": 39.7, "delta_g_a_to_b_kj_per_mol": 46.5}